One bond to hydrogen stretched or pressed, computed positions (Å) and forces (kJ/mol/Å, ±0.9). Atoms in the order of the SMILES, hydrogens last

molecule	bond	relaxed length (Å)	length (Å)	force on H, away from its neighbour (kJ/mol/Å)	energy above the relaxed shape (kJ/mol)
CS(=O)(=O)CC(=O)COO	C1–H11	1.089	1.002	359.2	14.2
CC#CC[C@@H](O)[C@H](O)c1ccc(Cl)cc1	C1–H16	1.089	1.198	-257.1	15.6
C[C@@H](O)Cc1ccco1	C1–H11	1.087	0.957	623.3	35.8
N#CCC(O)(O)c1ccc(N)cc1	O6–H17	0.964	1.060	-334.4	18.0

CS(=O)(=O)CC(=O)COO

atom x y z Fx Fy Fz
C1 0.589 1.996 1.289 181.4 -220.0 -185.8
S2 -0.204 0.442 1.514 6.9 -7.1 -5.0
O3 -0.025 0.022 2.868 -0.6 1.0 -0.1
O4 -1.536 0.541 0.974 -0.9 2.0 0.3
C5 0.709 -0.694 0.486 -4.1 -3.8 0.2
C6 0.661 -0.360 -0.998 0.1 0.7 1.1
O7 1.256 0.595 -1.439 -0.1 -0.3 -0.5
C8 -0.107 -1.319 -1.889 -2.0 -2.3 1.9
O9 -1.303 -1.763 -1.297 2.5 0.5 -1.1
O10 -2.239 -0.665 -1.425 -0.8 -0.8 -0.7
H11 0.056 2.641 1.841 -189.5 233.3 196.7
H12 0.568 2.265 0.238 3.5 -4.3 -2.5
H13 1.607 1.926 1.660 0.9 -4.0 -4.5
H14 1.741 -0.673 0.830 1.8 1.0 1.2
H15 0.255 -1.659 0.709 1.1 1.7 -0.8
H16 -0.288 -0.853 -2.856 -0.1 1.0 -0.8
H17 0.501 -2.219 -2.018 0.1 0.6 -0.3
H18 -2.192 -0.279 -0.533 -0.1 0.7 0.5

CC#CC[C@@H](O)[C@H](O)c1ccc(Cl)cc1

atom x y z Fx Fy Fz
C1 2.849 -2.687 2.121 86.3 164.7 131.6
C2 1.546 -2.259 1.616 9.5 3.4 6.6
C3 0.474 -1.931 1.169 -0.3 0.1 -1.0
C4 -0.834 -1.485 0.685 -0.5 -1.0 2.1
C5 -1.198 -0.111 1.244 -1.1 2.3 -1.0
O6 -1.209 -0.125 2.665 -2.5 1.4 -1.3
C7 -0.276 1.019 0.769 0.0 0.6 2.0
O8 -0.668 2.216 1.414 1.4 -0.6 -3.6
C9 -0.348 1.214 -0.719 3.4 -2.1 -0.3
C10 -1.363 1.981 -1.285 -1.4 2.0 -1.8
C11 -1.465 2.115 -2.665 4.4 -4.7 -0.8
C12 -0.541 1.469 -3.478 -2.9 2.7 1.6
Cl13 -0.666 1.627 -5.199 0.5 0.1 0.8
C14 0.484 0.707 -2.935 -1.4 0.6 -2.6
C15 0.575 0.588 -1.554 0.0 -0.8 1.8
H16 3.332 -1.843 2.821 -102.7 -181.7 -150.2
H17 3.534 -2.876 1.296 3.6 7.2 6.3
H18 2.755 -3.600 2.704 3.6 7.2 6.0
H19 -0.843 -1.452 -0.404 0.0 0.3 -1.1
H20 -1.598 -2.195 1.001 -0.1 -0.4 0.3
H21 -2.217 0.141 0.942 1.6 -0.9 0.5
H22 -0.411 -0.584 2.949 2.5 -2.0 1.2
H23 0.752 0.756 1.045 -1.3 0.1 -0.5
H24 -0.879 1.967 2.319 -0.7 -0.6 2.9
H25 -2.063 2.491 -0.639 -0.8 0.4 0.7
H26 -2.247 2.711 -3.110 -1.7 1.7 -0.7
H27 1.197 0.225 -3.586 1.0 -0.8 0.3
H28 1.374 -0.002 -1.122 -0.2 0.8 0.1

C[C@@H](O)Cc1ccco1

atom x y z Fx Fy Fz
C1 -2.105 -0.645 1.897 423.4 407.2 75.4
C2 -1.222 -0.599 0.671 9.9 9.6 5.4
O3 -2.078 -0.366 -0.437 -2.0 -1.9 1.3
C4 -0.157 0.494 0.789 1.3 -0.6 -2.3
C5 0.848 0.455 -0.302 1.2 0.3 -1.3
C6 2.187 0.244 -0.333 2.4 0.4 4.2
C7 2.582 0.289 -1.711 2.7 -1.7 -0.1
C8 1.452 0.519 -2.417 -1.5 1.5 -2.7
O9 0.381 0.626 -1.579 -2.6 0.1 -0.5
H10 -1.525 -0.904 2.782 6.5 7.3 0.6
H11 -2.794 -1.298 1.777 -447.5 -426.6 -78.8
H12 -2.577 0.325 2.055 9.0 5.5 0.9
H13 -0.714 -1.564 0.551 -1.0 -0.2 -0.7
H14 -1.529 -0.205 -1.209 0.0 0.5 -0.7
H15 -0.665 1.461 0.808 -0.2 -1.2 0.2
H16 0.378 0.378 1.732 -0.8 -0.5 -0.1
H17 2.817 0.081 0.524 -1.1 -0.2 -2.5
H18 3.569 0.166 -2.117 0.0 0.4 0.9
H19 1.243 0.634 -3.464 0.0 -0.2 1.3

N#CCC(O)(O)c1ccc(N)cc1

atom x y z Fx Fy Fz
N1 1.993 -3.652 -2.711 -1.8 3.8 2.9
C2 1.728 -2.616 -2.271 0.9 -3.1 -2.0
C3 1.372 -1.350 -1.634 -1.5 1.1 -1.1
C4 0.125 -1.516 -0.748 3.5 -17.6 -9.2
O5 -0.916 -1.824 -1.643 -2.6 3.2 -0.3
O6 0.307 -2.546 0.182 57.9 -274.3 -156.1
C7 -0.142 -0.242 0.017 -0.7 2.9 4.7
C8 -0.730 0.842 -0.634 -0.1 -0.1 0.6
C9 -0.953 2.038 0.033 0.7 -1.0 0.9
C10 -0.591 2.177 1.375 -0.9 0.6 -1.4
N11 -0.761 3.394 2.033 -1.1 -0.1 -2.6
C12 0.000 1.092 2.026 0.3 0.0 1.1
C13 0.223 -0.101 1.354 0.6 -0.6 -1.2
H14 1.178 -0.596 -2.394 0.3 0.4 -0.9
H15 2.201 -1.020 -1.014 1.9 0.3 1.1
H16 -1.723 -1.892 -1.124 2.1 -0.9 -0.9
H17 0.500 -3.435 -0.362 -60.8 285.9 162.8
H18 -1.027 0.746 -1.669 -0.1 -0.1 -0.5
H19 -1.409 2.870 -0.487 0.0 -0.1 -0.1
H20 -1.486 3.978 1.652 1.0 -0.5 0.3
H21 -0.830 3.322 3.033 0.4 0.0 2.0
H22 0.287 1.187 3.065 0.0 -0.2 -0.1
H23 0.674 -0.934 1.872 -0.1 0.5 -0.1